Bond dissociation enthalpy by substituent (computed, isolated molecules, 298.15 K, from a machine-learned potential, ±0.02 eV)

substituent     molecule                product                        bond dissociation enthalpy (eV)
4-fluorophenyl  O=C(Cc1ccc(F)cc1)SCCl   O=[C]SCCl + [CH2]c1ccc(F)cc1   3.064
allyl           C=CCCC(=O)SCCl          [CH2]CC=C + O=[C]SCCl          3.595
acetyl          CC(=O)CC(=O)SCCl        [CH2]C(C)=O + O=[C]SCCl        3.288
H               CC(=O)SCCl              [CH3] + O=[C]SCCl              3.636
fluoro          O=C(CF)SCCl             O=[C]SCCl + [CH2]F             3.526
difluoromethyl  O=C(CC(F)F)SCCl         O=[C]SCCl + [CH2]C(F)F         3.605
carboxy         O=C(O)CC(=O)SCCl        [CH2]C(=O)O + O=[C]SCCl        3.278
trimethylsilyl  C[Si](C)(C)CC(=O)SCCl   [CH2][Si](C)(C)C + O=[C]SCCl   3.715
4-chlorophenyl  O=C(Cc1ccc(Cl)cc1)SCCl  O=[C]SCCl + [CH2]c1ccc(Cl)cc1  3.043